**Bond strengths (calculated, isolated molecules, 298.15 K, ±2 kJ/mol)**

**SCSCCc1ccccc1**

bond: radicals formed | bond dissociation enthalpy (kJ/mol)
C-H: SCSCCc1cc[c]cc1 + hydrogen atom, [H] | 472.6
C-H: SCSCCc1c[c]ccc1 + hydrogen atom, [H] | 471.4
C-H: SCSCCc1[c]cccc1 + hydrogen atom, [H] | 471.3
C-C: [CH2]CSCS + phenyl radical, [c]1ccccc1 | 435.7
C-H: SCS[CH]Cc1ccccc1 + hydrogen atom, [H] | 399.5
C-H: S[CH]SCCc1ccccc1 + hydrogen atom, [H] | 380.0
C-H: SCSC[CH]c1ccccc1 + hydrogen atom, [H] | 368.5
S-H: [S]CSCCc1ccccc1 + hydrogen atom, [H] | 362.9
C-S: [S]CS + [CH2]Cc1ccccc1 | 319.3
C-C: [CH2]SCS + benzyl radical, [CH2]c1ccccc1 | 302.9
C-S: [CH2]S + [S]CCc1ccccc1 | 288.0
C-S: sulfanyl radical, [SH] + [CH2]SCCc1ccccc1 | 285.9

**FCCBr**

C-F: fluorine atom, [F] + [CH2]CBr | 455.6
C-H: FC[CH]Br + hydrogen atom, [H] | 413.8
C-H: F[CH]CBr + hydrogen atom, [H] | 402.3
C-C: [CH2]F + [CH2]Br | 377.8
C-Br: [CH2]CF + bromine atom, [Br] | 292.8

**COc1cc(C2CC2)cc(F)n1**

C-F: COc1cc(C2CC2)c[c]n1 + fluorine atom, [F] | 531.8
C-H: COc1cc(C2CC2)[c]c(F)n1 + hydrogen atom, [H] | 485.5
C-H: COc1[c]c(C2CC2)cc(F)n1 + hydrogen atom, [H] | 484.7
C-C: COc1c[c]cc(F)n1 + [CH]1CC1 | 478.5
C-H: COc1cc(C2[CH]C2)cc(F)n1 + hydrogen atom, [H] | 454.3
C-O: methoxy radical, C[O] + Fc1cc(C2CC2)c[c]n1 | 442.2
C-H: COc1cc([C]2CC2)cc(F)n1 + hydrogen atom, [H] | 417.2
C-H: [CH2]Oc1cc(C2CC2)cc(F)n1 + hydrogen atom, [H] | 412.3
C-O: methyl radical, [CH3] + [O]c1cc(C2CC2)cc(F)n1 | 301.9

**NC(=O)C(CO)C(=O)NCCO**

N-H: [NH]C(=O)C(CO)C(=O)NCCO + hydrogen atom, [H] | 484.3
N-H: NC(=O)C(CO)C(=O)[N]CCO + hydrogen atom, [H] | 456.5
O-H: NC(=O)C(C[O])C(=O)NCCO + hydrogen atom, [H] | 454.8
C-N: amino radical, [NH2] + O=[C]C(CO)C(=O)NCCO | 441.8
O-H: NC(=O)C(CO)C(=O)NCC[O] + hydrogen atom, [H] | 441.1
C-N: NC(=O)C([C]=O)CO + [NH]CCO | 428.4
C-N: [NH]C(=O)C(CO)C(N)=O + [CH2]CO | 423.1
C-O: [CH2]C(C(N)=O)C(=O)NCCO + hydroxyl radical, [OH] | 415.9
C-O: [CH2]CNC(=O)C(CO)C(N)=O + hydroxyl radical, [OH] | 400.8
C-H: NC(=O)C([CH]O)C(=O)NCCO + hydrogen atom, [H] | 398.4
C-H: NC(=O)C(CO)C(=O)N[CH]CO + hydrogen atom, [H] | 395.7
C-H: NC(=O)[C](CO)C(=O)NCCO + hydrogen atom, [H] | 395.2
C-H: NC(=O)C(CO)C(=O)NC[CH]O + hydrogen atom, [H] | 385.7
C-C: NC(=O)[CH]CO + O=[C]NCCO | 370.5
C-C: N[C]=O + O=C([CH]CO)NCCO | 365.9
C-C: NC(=O)[CH]C(=O)NCCO + [CH2]O | 350.3
C-C: [CH2]NC(=O)C(CO)C(N)=O + [CH2]O | 338.8

**N#Cc1ccc(C=COP(=O)(O)O)cc1**

C-C: [C]#N + O=P(O)(O)OC=Cc1cc[c]cc1 | 561.9
O-P: N#Cc1ccc(C=CO[P](=O)O)cc1 + hydroxyl radical, [OH] | 515.6
C-C: N#Cc1cc[c]cc1 + [CH]=COP(=O)(O)O | 502.1
C-H: N#Cc1[c]cc(C=COP(=O)(O)O)cc1 + hydrogen atom, [H] | 479.1
C-H: N#Cc1c[c]c(C=COP(=O)(O)O)cc1 + hydrogen atom, [H] | 473.3
C-H: N#Cc1ccc(C=[C]OP(=O)(O)O)cc1 + hydrogen atom, [H] | 467.5
C-H: N#Cc1ccc([C]=COP(=O)(O)O)cc1 + hydrogen atom, [H] | 446.3
C-O: [CH]=Cc1ccc(C#N)cc1 + [O]P(=O)(O)O | 436.4
O-H: N#Cc1ccc(C=COP([O])(=O)O)cc1 + hydrogen atom, [H] | 436.2
O-P: N#Cc1ccc(C=C[O])cc1 + O=[P](O)O | 341.2

**COC(=O)CC(C)C[N+](=O)[O-]**

C-H: [CH2]C(CC(=O)OC)C[N+](=O)[O-] + hydrogen atom, [H] | 428.1
C-O: methoxy radical, C[O] + CC(C[C]=O)C[N+](=O)[O-] | 424.4
C-H: [CH2]OC(=O)CC(C)C[N+](=O)[O-] + hydrogen atom, [H] | 417.4
C-H: COC(=O)C[C](C)C[N+](=O)[O-] + hydrogen atom, [H] | 408.3
C-H: COC(=O)CC(C)[CH][N+](=O)[O-] + hydrogen atom, [H] | 406.5
C-H: COC(=O)[CH]C(C)C[N+](=O)[O-] + hydrogen atom, [H] | 398.4
C-C: CO[C]=O + [CH2]C(C)C[N+](=O)[O-] | 395.9
C-C: C[CH]CC(=O)OC + [CH2][N+](=O)[O-] | 378.4
C-C: COC(=O)C[CH]C[N+](=O)[O-] + methyl radical, [CH3] | 376.4
C-O: methyl radical, [CH3] + CC(CC([O])=O)C[N+](=O)[O-] | 373.7
C-C: [CH2]C(=O)OC + C[CH]C[N+](=O)[O-] | 357.4
C-N: [CH2]C(C)CC(=O)OC + O=[N+][O-] | 263.1

**C1NC2SCCC2CS1**

C-H: [CH]1CSC2NCSCC12 + hydrogen atom, [H] | 414.1
N-H: C1[N]C2SCCC2CS1 + hydrogen atom, [H] | 405.9
C-H: C1NC2SCC[C]2CS1 + hydrogen atom, [H] | 401.5
C-H: [CH]1SCNC2SCCC12 + hydrogen atom, [H] | 390.8
C-H: [CH]1CC2CSCNC2S1 + hydrogen atom, [H] | 383.7
C-H: C1N[C]2SCCC2CS1 + hydrogen atom, [H] | 379.3
C-H: [CH]1NC2SCCC2CS1 + hydrogen atom, [H] | 378.9

**CS(=O)(=O)CNC(=O)OCC(N)=O**

N-H: CS(=O)(=O)CNC(=O)OCC([NH])=O + hydrogen atom, [H] | 469.6
N-H: CS(=O)(=O)C[N]C(=O)OCC(N)=O + hydrogen atom, [H] | 447.0
C-H: [CH2]S(=O)(=O)CNC(=O)OCC(N)=O + hydrogen atom, [H] | 432.1
C-N: CS(=O)(=O)C[NH] + NC(=O)CO[C]=O | 429.7
C-N: [CH2]S(C)(=O)=O + [NH]C(=O)OCC(N)=O | 413.5
C-N: CS(=O)(=O)CNC(=O)OC[C]=O + amino radical, [NH2] | 412.2
C-O: CS(=O)(=O)CN[C]=O + NC(=O)C[O] | 410.9
C-H: CS(=O)(=O)[CH]NC(=O)OCC(N)=O + hydrogen atom, [H] | 396.4
C-H: CS(=O)(=O)CNC(=O)O[CH]C(N)=O + hydrogen atom, [H] | 388.9
C-O: CS(=O)(=O)CNC([O])=O + [CH2]C(N)=O | 360.2
C-C: [CH2]OC(=O)NCS(C)(=O)=O + N[C]=O | 357.4
C-S: methyl radical, [CH3] + NC(=O)COC(=O)NC[S](=O)=O | 295.8
C-S: C[S](=O)=O + [CH2]NC(=O)OCC(N)=O | 272.7